Calculated bonds broken and formed (isolated molecules, 298.15 K, bond dissociation enthalpies in kJ/mol, ±1.8 kJ/mol)

CCC#N + hydrogen peroxide (OO) → ethanol (CCO) + N#CO; broken C-C in CCC#N 505, O-O in hydrogen peroxide (OO) 210; formed C-O in ethanol (CCO) 393, C-O in N#CO 492; ΔH 715 - 885 = -170 kJ/mol